Conformers of CC/C(=N/C)OC(C)=O, computed (isolated molecules, atoms numbered as in the SMILES, hydrogens last, ±0.004 eV):

conformer  shape                                                 relative energy (eV)
1          C1-C2-C3-N4 1°; C2-C3-O6-C7 -104°; C3-O6-C7-C8 -180°  0.000
2          C1-C2-C3-N4 -2°; C2-C3-O6-C7 100°; C3-O6-C7-C8 180°   0.001
3          C1-C2-C3-N4 116°; C2-C3-O6-C7 110°; C3-O6-C7-C8 177°  0.018
4          C1-C2-C3-N4 3°; C2-C3-O6-C7 104°; C3-O6-C7-C8 -6°     0.200
5          C1-C2-C3-N4 -111°; C2-C3-O6-C7 104°; C3-O6-C7-C8 -5°  0.224